## Conformers (computed, isolated molecules, atoms numbered as in the SMILES, hydrogens last, ±0.1 kcal/mol)

### C[Si](C)(C)[C@]1(S[C@H]2CO[C@H]3CCSC[C@H]32)NCCCO1

{"conformer": "1", "shape": "C1-Si2-C5-S6 -37°; Si2-C5-S6-C7 -176°; C5-S6-C7-C8 92°; Si2 on C5 axial; S6 on C5 equatorial; O9 on C10 axial; C7 on C15 equatorial", "delta_e_kcal_per_mol": 0.00}
{"conformer": "2", "shape": "C1-Si2-C5-S6 145°; Si2-C5-S6-C7 68°; C5-S6-C7-C8 72°; Si2 on C5 axial; S6 on C5 equatorial; O9 on C10 axial; C7 on C15 equatorial", "delta_e_kcal_per_mol": 0.12}
{"conformer": "3", "shape": "C1-Si2-C5-S6 -81°; Si2-C5-S6-C7 170°; C5-S6-C7-C8 83°; Si2 on C5 axial; S6 on C5 equatorial; O9 on C10 axial; C7 on C15 equatorial", "delta_e_kcal_per_mol": 0.17}
{"conformer": "4", "shape": "C1-Si2-C5-S6 159°; Si2-C5-S6-C7 162°; C5-S6-C7-C8 160°", "delta_e_kcal_per_mol": 1.52}
{"conformer": "5", "shape": "C1-Si2-C5-S6 175°; Si2-C5-S6-C7 83°; C5-S6-C7-C8 102°", "delta_e_kcal_per_mol": 1.59}

### C[Si](C)(C)[C@]1(S[C@H]2CO[C@H]3CCSC[C@@H]32)NCCCO1

{"conformer": "1", "shape": "C1-Si2-C5-S6 -179°; Si2-C5-S6-C7 92°; C5-S6-C7-C8 81°", "delta_e_kcal_per_mol": 0.00}
{"conformer": "2", "shape": "C1-Si2-C5-S6 -59°; Si2-C5-S6-C7 -94°; C5-S6-C7-C8 103°", "delta_e_kcal_per_mol": 1.14}
{"conformer": "3", "shape": "C1-Si2-C5-S6 -51°; Si2-C5-S6-C7 -139°; C5-S6-C7-C8 82°", "delta_e_kcal_per_mol": 1.75}
{"conformer": "4", "shape": "C1-Si2-C5-S6 165°; Si2-C5-S6-C7 67°; C5-S6-C7-C8 83°", "delta_e_kcal_per_mol": 1.96}
{"conformer": "5", "shape": "C1-Si2-C5-S6 -57°; Si2-C5-S6-C7 -99°; C5-S6-C7-C8 140°", "delta_e_kcal_per_mol": 2.46}

### FC1=C[C@H]1C(F)F

{"conformer": "1", "shape": "C3-C4-C5-F6 31°", "delta_e_kcal_per_mol": 0.00}
{"conformer": "2", "shape": "C3-C4-C5-F6 38°", "delta_e_kcal_per_mol": 0.24}

### C[C@H](n1cnc(S(=O)(=O)N/C=N\O[Si](C)(C)C)n1)n1nccn1

{"conformer": "1", "shape": "C1-C2-N3-C4 141°; N5-C6-S7-O8 48°; C6-S7-N10-C11 -75°; S7-N10-C11-N12 156°; C11-N12-O13-Si14 -177°", "delta_e_kcal_per_mol": 0.00}
{"conformer": "2", "shape": "C1-C2-N3-C4 149°; N5-C6-S7-O8 -165°; C6-S7-N10-C11 71°; S7-N10-C11-N12 -153°; C11-N12-O13-Si14 177°", "delta_e_kcal_per_mol": 0.34}
{"conformer": "3", "shape": "C1-C2-N3-C4 -56°; N5-C6-S7-O8 -173°; C6-S7-N10-C11 -75°; S7-N10-C11-N12 159°; C11-N12-O13-Si14 -179°", "delta_e_kcal_per_mol": 0.89}
{"conformer": "4", "shape": "C1-C2-N3-C4 -116°; N5-C6-S7-O8 49°; C6-S7-N10-C11 -74°; S7-N10-C11-N12 157°; C11-N12-O13-Si14 -174°", "delta_e_kcal_per_mol": 1.05}
{"conformer": "5", "shape": "C1-C2-N3-C4 -81°; N5-C6-S7-O8 -74°; C6-S7-N10-C11 -71°; S7-N10-C11-N12 153°; C11-N12-O13-Si14 -160°", "delta_e_kcal_per_mol": 1.13}